Calculated geometry (isolated molecules, Å, at the energy minimum):

28
C12H14O2
C -1.2730 -1.5619 1.5059
H 3.9808 2.3778 -1.4541
O 2.0592 3.1448 -1.2876
H 2.8675 0.6870 -0.4255
H 3.8061 4.0860 -0.9980
O -0.6508 -2.6805 -0.6340
H -0.3573 3.0284 -1.9909
H 1.3986 -1.2880 -0.3669
H -0.3974 -0.9303 1.5295
H -1.8621 -1.5508 -1.9493
C 1.3397 1.9935 -1.2070
H -3.3897 -1.4090 2.1547
H -1.9441 -3.4227 2.5072
C 3.4050 3.0879 -0.8582
C -0.3103 -0.2650 -1.1270
H 3.4711 2.8132 0.1960
H -0.7819 -2.4251 3.4919
C -1.6644 -2.0627 0.1698
C 1.0112 -0.3400 -0.7125
C 1.8423 0.7804 -0.7484
C -0.7980 0.9586 -1.5955
C -1.2097 -1.4459 -1.0872
C -1.5075 -2.4528 2.6943
H -2.2366 -0.3955 3.1317
H -2.6135 -2.5935 0.1457
H -1.8237 1.0327 -1.9342
C 0.0118 2.0785 -1.6322
C -2.3733 -1.2451 2.4818
SMILES: COc1ccc([C@H]2O[C@H]2C2CC2)cc1

28
C12H14O2
C -0.3762 1.8515 4.8747
H 0.3643 -2.4703 -5.0770
H -1.1473 1.0802 4.9121
H -0.9256 -0.7362 -3.8283
H 1.4898 -2.6545 -3.6572
H -1.5746 -3.1474 -3.6150
H 2.4686 0.8291 2.3657
C 0.4938 -2.4266 -4.0071
O 0.9395 0.5595 -2.2992
H -0.4378 -3.3296 -2.2061
C 0.0220 0.7462 0.0039
H 0.0482 1.9863 5.8638
H -0.8188 2.7902 4.5371
C 0.3642 -0.7334 -2.0854
C -0.8669 1.3518 2.1778
C -0.6613 -2.8300 -3.1372
H -1.7176 1.6298 2.7801
O 0.6963 1.4643 4.0394
C 1.2958 0.6489 0.5717
C -1.0433 1.1057 0.8160
C 1.4874 0.8937 1.9182
C -0.1982 0.4535 -1.4316
H 2.1371 0.4010 -0.0608
H 0.9780 -1.3865 -1.4678
H -2.0337 1.1998 0.3887
C -0.2770 -1.3805 -3.2514
H -1.1117 0.8605 -1.8551
C 0.4049 1.2430 2.7299
SMILES: COc1ccc([C@H]2O[C@@H]2C2CC2)cc1

19
C4H10N2O3
H -3.6508 -0.1357 1.3206
H 3.4234 1.0087 -0.1116
O 1.0762 1.4688 -1.0540
H -1.5229 -0.4010 2.2013
H -1.0170 0.6313 -0.3462
C 2.4039 1.7710 -1.5021
H 2.7050 0.9923 -2.2016
C -1.8300 -1.0785 1.4052
N -2.9355 -0.4505 0.6807
N -0.2855 -0.0216 -0.1225
H -3.3736 -1.1199 0.0610
O 3.2974 1.8995 -0.4571
C -0.6644 -1.2867 0.4592
H 2.3149 2.7330 -1.9922
O 1.9232 -0.5137 -0.3633
H -0.9451 -2.0028 -0.3199
H -2.0903 -2.0381 1.8619
C 0.9750 0.2391 -0.5031
H 0.1961 -1.6953 0.9838
SMILES: NCCNC(=O)OCO

24
C8H8F2N4O2
C -0.2555 1.0669 -1.5177
C -0.0917 -1.9288 1.5744
H 0.9439 -2.1867 1.8035
C -1.1224 -0.7826 -0.4173
N -2.1471 -1.7593 -0.4784
H -0.6008 -1.6501 2.4982
F 0.7464 1.9456 -3.4516
F -0.5122 3.2789 -2.2686
C 1.9060 0.5961 1.2545
O -2.9747 -1.6575 0.6979
H -3.0482 -2.5712 0.9828
C 0.8029 0.2097 0.4997
H -2.7541 -1.4900 -1.2444
N -1.1660 0.1336 -1.4296
N 2.4162 1.6813 0.6530
C 0.7728 1.1775 -0.5449
C -0.1530 -0.8339 0.5549
H -1.2325 1.7321 -3.3037
O 2.5005 0.1287 2.3694
H 1.9356 -0.5389 2.7648
H -0.5725 -2.8250 1.1885
C -0.3750 1.9971 -2.6896
N 1.7605 2.0769 -0.4571
H 3.2208 2.1994 0.9615
SMILES: Cc1c(NO)nc(C(F)F)c2n[nH]c(O)c12